**Computed deprotonation enthalpies (isolated molecules, 298.15 K, ±1.9 kJ/mol)**

O=C([SiH3])C[SiH3]:

{"ion_formed": "O=C([SiH3])[CH-][SiH3]", "atom": "C", "deprotonation_enthalpy_kj_per_mol": 1438}

O=C([SiH3])Cc1ccccc1:

{"ion_formed": "O=C([SiH3])[CH-]c1ccccc1", "atom": "C", "deprotonation_enthalpy_kj_per_mol": 1424}